Acidities, calculated (gas phase, 298.15 K, ±1.9 kJ/mol)

**Sc1ncc(Br)cn1**

ion formed: atom, deprotonation enthalpy (kJ/mol)
[S-]c1ncc(Br)cn1: S, 1395

**C#CCNC(=O)CC#C**

C#CC[N-]C(=O)CC#C: N, 1472
C#C[CH-]C(=O)NCC#C: C, 1478
[C-]#CCC(=O)NCC#C: C, 1532
[C-]#CCNC(=O)CC#C: C, 1546

**NC(S)C(=O)NCO**

NC([S-])C(=O)NCO: S, 1407
NC(S)C(=O)[N-]CO: N, 1443
N[C-](S)C(=O)NCO: C, 1497
NC(S)C(=O)NC[O-]: O, 1502

**CC(CN)CCCN**

CC(CN)CCC[NH-]: N, 1619
CC(C[NH-])CCCN: N, 1621

**CC(=O)NC=C(C)C**

CC(=O)[N-]C=C(C)C: N, 1476
[CH2-]C(=O)NC=C(C)C: C, 1552